## Enthalpies of isomers (computed, gas phase, 298.15 K)

### C16H15N5 (±0.3 kcal/mol)

| isomer | ΔH relative to the lowest isomer listed (kcal/mol) |
| --- | --- |
| C(=N/c1ccc(CNc2ccccc2)cc1)/n1cncn1 | 2.8 |
| C(=N\c1ccc(CNc2ccccc2)cc1)/n1cncn1 | 0.0 |

### C12H21F2NO3S2 (±0.3 kcal/mol)

| isomer | ΔH relative to the lowest isomer listed (kcal/mol) |
| --- | --- |
| CN([C@@H]1[C@H](OCF)CSC[C@@H]1S(C)(=O)=O)C1(F)CCC1 | 7.5 |
| CN([C@@H]1[C@@H](OCF)CSC[C@@H]1S(C)(=O)=O)C1(F)CCC1 | 7.3 |
| CN([C@H]1[C@@H](OCF)CSC[C@@H]1S(C)(=O)=O)C1(F)CCC1 | 0.0 |

### C9H13FN2O3 (±0.7 kcal/mol)

| isomer | ΔH relative to the lowest isomer listed (kcal/mol) |
| --- | --- |
| C#CN1CCC[C@@H](N(C)C(=O)O)[C@@]1(O)F | 31.2 |
| CC(=O)[C@@]12COC[C@@H]1[C@@H](F)CN2C(N)=O | 0.0 |